Proton affinity by substituent, computed (gas phase, 298.15 K, ±0.03 eV)

substituent	molecule	product	proton affinity (eV)
mercapto	NC(CCO)C(=O)NCS	[NH3+]C(CCO)C(=O)NCS	9.796
hydroxy	NC(CCO)C(=O)NCO	[NH3+]C(CCO)C(=O)NCO	9.837
phenoxy	NC(CCO)C(=O)NCOc1ccccc1	[NH3+]C(CCO)C(=O)NCOc1ccccc1	9.957
H	CNC(=O)C(N)CCO	CNC(=O)C([NH3+])CCO	9.971
phenyl	NC(CCO)C(=O)NCc1ccccc1	[NH3+]C(CCO)C(=O)NCc1ccccc1	10.005
dihydroxyboryl	NC(CCO)C(=O)NCB(O)O	[NH3+]C(CCO)C(=O)NCB(O)O	10.014